Proton affinities (calculated, isolated molecules, 298.15 K, ±0.5 kcal/mol):

COC(=O)C1CC(=O)N(C(F)(F)F)C1:

{"ion_formed": "COC(=O)C1CC(=[OH+])N(C(F)(F)F)C1", "atom": "O", "proton_affinity_kcal_per_mol": 202.7}
{"ion_formed": "COC(=[OH+])C1CC(=O)N(C(F)(F)F)C1", "atom": "O", "proton_affinity_kcal_per_mol": 193.3}
{"ion_formed": "C[OH+]C(=O)C1CC(=O)N(C(F)(F)F)C1", "atom": "O", "proton_affinity_kcal_per_mol": 167.6}

NCCS(=O)(=O)NC[N+](=O)[O-]:

{"ion_formed": "[NH3+]CCS(=O)(=O)NC[N+](=O)[O-]", "atom": "N", "proton_affinity_kcal_per_mol": 220.8}

CC(=O)CNS(=O)(=O)CNC(C)=O:

{"ion_formed": "CC(=O)CNS(=O)(=O)CNC(C)=[OH+]", "atom": "O", "proton_affinity_kcal_per_mol": 216.6}

CCOC(=O)c1cc(N)cc2nnc(OC)nc12:

{"ion_formed": "CCOC(=O)c1cc(N)cc2nnc(OC)[nH+]c12", "atom": "N", "proton_affinity_kcal_per_mol": 231.8}
{"ion_formed": "CCOC(=O)c1cc(N)cc2n[nH+]c(OC)nc12", "atom": "N", "proton_affinity_kcal_per_mol": 228.6}
{"ion_formed": "CCOC(=[OH+])c1cc(N)cc2nnc(OC)nc12", "atom": "O", "proton_affinity_kcal_per_mol": 225.1}
{"ion_formed": "CCOC(=O)c1cc(N)cc2[nH+]nc(OC)nc12", "atom": "N", "proton_affinity_kcal_per_mol": 224.7}
{"ion_formed": "CCOC(=O)c1cc([NH3+])cc2nnc(OC)nc12", "atom": "N", "proton_affinity_kcal_per_mol": 204.6}
{"ion_formed": "CCOC(=O)c1cc(N)cc2nnc([OH+]C)nc12", "atom": "O", "proton_affinity_kcal_per_mol": 190.5}

NCc1conn1:

{"ion_formed": "[NH3+]Cc1conn1", "atom": "N", "proton_affinity_kcal_per_mol": 211.1}
{"ion_formed": "NCc1con[nH+]1", "atom": "N", "proton_affinity_kcal_per_mol": 201.8}
{"ion_formed": "NCc1co[nH+]n1", "atom": "N", "proton_affinity_kcal_per_mol": 191.4}

N#Cc1cocn1:

{"ion_formed": "N#Cc1coc[nH+]1", "atom": "N", "proton_affinity_kcal_per_mol": 194.1}
{"ion_formed": "[NH+]#Cc1cocn1", "atom": "N", "proton_affinity_kcal_per_mol": 186.1}

Cc1cnccc1C(F)(F)F:

{"ion_formed": "Cc1c[nH+]ccc1C(F)(F)F", "atom": "N", "proton_affinity_kcal_per_mol": 217.0}

C(Cc1ccccc1)=NCCc1ccccc1:

{"ion_formed": "C(Cc1ccccc1)=[NH+]CCc1ccccc1", "atom": "N", "proton_affinity_kcal_per_mol": 233.8}